**Calculated enthalpies of isomers (isolated molecules, 298.15 K)**

C9H18O (±0.8 kJ/mol):

| isomer | enthalpy above the lowest of these (kJ/mol) |
| --- | --- |
| CC[C@@H]1CCC[C@@H](OC)C1 | 0.5 |
| CC[C@@H]1CCC[C@H](OC)C1 | 0.0 |

C14H17NO (±1.1 kJ/mol):

| isomer | enthalpy above the lowest of these (kJ/mol) |
| --- | --- |
| C=C/C=C(/C(=O)Cc1ccccc1)N(C)C | 7.4 |
| C=C/C=C(\C(=O)Cc1ccccc1)N(C)C | 0.0 |

C5H9BO3 (±1.7 kJ/mol):

| isomer | enthalpy above the lowest of these (kJ/mol) |
| --- | --- |
| CC(=O)OCB[C@@H]1CO1 | 410.6 |
| C#CCCOCB(O)O | 166.2 |
| OB(O)[C@@H]1C[C@H]1[C@@H]1CO1 | 141.8 |
| OCC=C=CCB(O)O | 113.5 |
| C#CC[C@@H](O)CB(O)O | 99.9 |
| CO/C=C/C=C/B(O)O | 78.7 |
| C=C/C=C/[C@@H](O)B(O)O | 61.9 |
| CC(=O)[C@@H]1C[C@@H]1B(O)O | 0.0 |

C12H13BrO2 (±1 kJ/mol):

| isomer | enthalpy above the lowest of these (kJ/mol) |
| --- | --- |
| C=C(CO/C=C/Br)c1ccc(OC)cc1 | 2.6 |
| C=C(CO/C=C\Br)c1ccc(OC)cc1 | 0.0 |